Electron affinities of radicals, calculated (isolated molecules, 298.15 K, from a machine-learned potential, ±2 kJ/mol)

radical                         anion                            electron affinity (kJ/mol)
[CH2]S(=O)(=O)c1ccncc1C(C)(C)C  [CH2-]S(=O)(=O)c1ccncc1C(C)(C)C  262
CC(C)(C)c1cnccc1[O]             CC(C)(C)c1cnccc1[O-]             288
CC(C)c1ccncc1C([O])=O           CC(C)c1ccncc1C(=O)[O-]           368